Bonds broken and formed, computed (gas phase, 298.15 K, bond dissociation enthalpies in kcal/mol, from a machine-learned potential, ±0.5 kcal/mol):

C#CF + N → NF + C#C: ΔH 33.9 kcal/mol
  broken: F-C in C#CF 129.6, N-H in N 107.2
  formed: F-N in NF 69.7, C-H in C#C 133.2

C#Cc1ccc(C(F)(F)F)cc1 + ClCl → C#Cc1ccc(C(F)(F)F)cc1Cl + Cl: ΔH -27.4 kcal/mol
  broken: C-H in C#Cc1ccc(C(F)(F)F)cc1 114.6, Cl-Cl in ClCl 57.8
  formed: C-Cl in C#Cc1ccc(C(F)(F)F)cc1Cl 96.8, H-Cl in Cl 103.0